# Bond strengths, computed (gas phase, 298.15 K, ±0.5 kcal/mol)

## C=Cc1ccc(C2CC2)cc1

bond	radicals formed	bond dissociation enthalpy (kcal/mol)
C-H	C=Cc1ccc([C]2CC2)cc1 + hydrogen atom, [H]	96.1
C-H	C=[C]c1ccc(C2CC2)cc1 + hydrogen atom, [H]	103.0
C-H	C=Cc1ccc(C2[CH]C2)cc1 + hydrogen atom, [H]	108.1
C-H	[CH]=Cc1ccc(C2CC2)cc1 + hydrogen atom, [H]	110.9
C-H	C=Cc1c[c]c(C2CC2)cc1 + hydrogen atom, [H]	112.1
C-H	C=Cc1[c]cc(C2CC2)cc1 + hydrogen atom, [H]	112.7
C-C	C=Cc1cc[c]cc1 + [CH]1CC1	112.9
C-C	vinyl radical, [CH]=C + [c]1ccc(C2CC2)cc1	116.3

## N=CC=CC1CCC1

bond	radicals formed	bond dissociation enthalpy (kcal/mol)
C-H	N=CC=C[C]1CCC1 + hydrogen atom, [H]	81.6
N-H	[N]=CC=CC1CCC1 + hydrogen atom, [H]	91.0
C-H	N=[C]C=CC1CCC1 + hydrogen atom, [H]	96.7
C-H	N=CC=CC1C[CH]C1 + hydrogen atom, [H]	100.4
C-H	N=CC=CC1[CH]CC1 + hydrogen atom, [H]	100.7
C-C	[CH]=CC=N + [CH]1CCC1	103.6
C-C	[CH]=N + [CH]=CC1CCC1	104.2
C-H	N=C[C]=CC1CCC1 + hydrogen atom, [H]	106.5
C-H	N=CC=[C]C1CCC1 + hydrogen atom, [H]	108.8

## CC(=O)NOC(=O)CC(=O)O

bond	radicals formed	bond dissociation enthalpy (kcal/mol)
N-O	CC([NH])=O + [O]C(=O)CC(=O)O	62.6
C-O	CC(=O)N[O] + O=[C]CC(=O)O	68.4
C-N	acetyl radical, C[C]=O + [NH]OC(=O)CC(=O)O	80.9
C-C	[CH2]C(=O)ONC(C)=O + O=[C]O	86.7
C-C	methyl radical, [CH3] + O=[C]NOC(=O)CC(=O)O	89.4
C-C	CC(=O)NO[C]=O + [CH2]C(=O)O	89.4
C-H	CC(=O)NOC(=O)[CH]C(=O)O + hydrogen atom, [H]	95.8
N-H	CC(=O)[N]OC(=O)CC(=O)O + hydrogen atom, [H]	97.3
C-H	[CH2]C(=O)NOC(=O)CC(=O)O + hydrogen atom, [H]	99.0
C-O	CC(=O)NOC(=O)C[C]=O + hydroxyl radical, [OH]	109.9
O-H	CC(=O)NOC(=O)CC([O])=O + hydrogen atom, [H]	111.6

## CC(C)C1CC1CO

bond	radicals formed	bond dissociation enthalpy (kcal/mol)
C-C	methyl radical, [CH3] + C[CH]C1CC1CO	87.1
C-O	[CH2]C1CC1C(C)C + hydroxyl radical, [OH]	91.9
C-H	CC(C)C1CC1[CH]O + hydrogen atom, [H]	94.2
C-H	C[C](C)C1CC1CO + hydrogen atom, [H]	96.2
C-C	CC(C)C1[CH]C1 + [CH2]O	96.5
C-C	isopropyl radical, C[CH]C + OCC1[CH]C1	97.7
C-H	[CH2]C(C)C1CC1CO + hydrogen atom, [H]	101.8
O-H	CC(C)C1CC1C[O] + hydrogen atom, [H]	105.2
C-H	CC(C)[C]1CC1CO + hydrogen atom, [H]	106.4
C-H	CC(C)C1C[C]1CO + hydrogen atom, [H]	107.5
C-H	CC(C)C1[CH]C1CO + hydrogen atom, [H]	109.0

## CC(N)(O)c1ccccc1

bond	radicals formed	bond dissociation enthalpy (kcal/mol)
C-C	methyl radical, [CH3] + N[C](O)c1ccccc1	75.0
C-N	C[C](O)c1ccccc1 + amino radical, [NH2]	77.6
C-O	C[C](N)c1ccccc1 + hydroxyl radical, [OH]	83.9
C-C	C[C](N)O + phenyl radical, [c]1ccccc1	98.2
N-H	CC([NH])(O)c1ccccc1 + hydrogen atom, [H]	103.0
C-H	[CH2]C(N)(O)c1ccccc1 + hydrogen atom, [H]	103.0
O-H	CC(N)([O])c1ccccc1 + hydrogen atom, [H]	105.5
C-H	CC(N)(O)c1c[c]ccc1 + hydrogen atom, [H]	112.5
C-H	CC(N)(O)c1[c]cccc1 + hydrogen atom, [H]	112.6
C-H	CC(N)(O)c1cc[c]cc1 + hydrogen atom, [H]	112.8